**Heats of reaction, calculated (isolated molecules, 298.15 K, from a machine-learned potential, ±0.7 kcal/mol)**

reaction	reaction enthalpy (kcal/mol)	ΔG (kcal/mol)	log10 K
CC(CC(C)(C)C)S(C)(=O)=O + ClCl (chlorine) = CC(CC(C)(C)CCl)S(C)(=O)=O + Cl (hydrogen chloride)	-29.0	-28.2	20.7
CC(CC(C)(C)C)S(C)(=O)=O + ClCl (chlorine) = CC(C)(C)CC(C)(Cl)S(C)(=O)=O + Cl (hydrogen chloride)	-25.2	-23.9	17.5